Calculated isomers (isolated molecules, 298.15 K)

C7H12N2O (±0.2 kcal/mol):

isomer: relative enthalpy (kcal/mol)
O/N=C/[C@@H]1C[C@H]2CCN[C@H]21: 0.0
O/N=C/[C@@H]1C[C@@H]2CCN[C@@H]21: 0.0
O/N=C/[C@@H]1C[C@@H]2CCN[C@H]21: 24.0
O/N=C/[C@@H]1C[C@H]2CCN[C@@H]21: 25.7

C9H10O3S (±0.2 kcal/mol):

CC(=O)O/C=C\OCc1cccs1: 0.0
CC(=O)O/C=C/OCc1cccs1: 0.3

C7H11F3N2OS (±0.6 kcal/mol):

CS[C@@]12CCN(C(F)(F)F)[C@@H]1NCO2: 0.0
CN/C(=N/OC(F)(F)F)[C@@H]1CCCS1: 20.6

C5H6N2O3 (±0.5 kcal/mol):

NCc1nc(C(=O)O)co1: 0.0
COC(=O)c1coc(N)n1: 3.8
NCc1coc(C(=O)O)n1: 4.9
CC(=O)Oc1nc(N)co1: 7.9
COc1coc(C(N)=O)n1: 12.0
CCc1coc([N+](=O)[O-])n1: 82.4

C12H16N2O2 (±0.3 kcal/mol):

c1nnoc1O[C@@H]1[C@@H]2C[C@H]3CCCC[C@H]3[C@@H]21: 0.0
c1nnoc1O[C@@H]1[C@@H]2C[C@H]3CCCC[C@@H]3[C@@H]21: 0.7
c1nnoc1O[C@@H]1[C@@H]2C[C@@H]3CCCC[C@H]3[C@@H]21: 1.4

C12H11NO2 (±0.2 kcal/mol):

CC(=O)OC/C=C/c1cccc(C#N)c1: 0.0
CC(=O)OC/C=C\c1cccc(C#N)c1: 1.6

C12H14O (±0.2 kcal/mol):

C=C(/C=C/OC)Cc1ccccc1: 0.0
C=C(/C=C\OC)Cc1ccccc1: 1.6

C14H19N3O3 (±0.9 kcal/mol):

COC(=O)[C@@H]1CCC[C@H](/C=N/c2ccc(OC)nn2)C1: 0.0
O=C(Oc1cccnn1)[C@@]12CCCCN[C@@H]1OCCC2: 3.3
CC(=O)NCc1onc([C@@H](C)C(C)C)c1C#CC(N)=O: 8.3